## Geometry (calculated, gas phase, Å, at the energy minimum)

### CC(=O)C(=O)CC(=O)c1ccccc1, C11H10O3

24
CC(=O)C(=O)CC(=O)c1ccccc1 C11H10O3
C 2.3003 1.9897 -3.0893
C 2.2284 1.2501 -1.7932
O 2.6956 0.1510 -1.5943
C 1.5423 1.9708 -0.6280
O 1.5244 3.1776 -0.5777
C 0.9481 1.0789 0.4317
C -0.2214 0.3258 -0.1758
O -0.5406 0.5436 -1.3295
C -0.9583 -0.6553 0.6630
C -0.5879 -0.9257 1.9805
C -1.3031 -1.8534 2.7293
C -2.3894 -2.5110 2.1646
C -2.7636 -2.2427 0.8495
C -2.0515 -1.3190 0.1009
H 2.9104 1.4364 -3.7952
H 1.2873 2.1063 -3.4758
H 2.6972 2.9892 -2.9233
H 0.6165 1.6878 1.2716
H 1.6976 0.3652 0.7763
H 0.2562 -0.4199 2.4268
H -1.0128 -2.0623 3.7487
H -2.9448 -3.2324 2.7471
H -3.6086 -2.7552 0.4128
H -2.3221 -1.0953 -0.9208

Rotational constants (GHz): 1.820, 0.338, 0.323

### CC(=O)N[C@]1(C(=O)N[C@H]2CS2)CCCOC1, C10H16N2O3S

32
CC(=O)N[C@]1(C(=O)N[C@H]2CS2)CCCOC1 C10H16N2O3S
C -0.7670 4.1372 -1.1974
C -0.9580 2.6403 -1.2282
O -1.7434 2.1120 -2.0005
N -0.2207 1.9498 -0.3194
C -0.1438 0.5023 -0.2338
C 0.8792 0.2407 0.8833
O 1.7619 1.0490 1.1276
N 0.7386 -0.9281 1.5509
C 1.7107 -1.3696 2.4746
C 1.4307 -2.5770 3.2672
S 2.7448 -2.8229 2.0332
C 0.3866 -0.1027 -1.5516
C 0.2361 -1.6206 -1.5968
C -1.1792 -2.0123 -1.2166
O -1.5082 -1.5077 0.0776
C -1.5277 -0.0850 0.0836
H 0.0518 4.4523 -0.5550
H -0.5901 4.4810 -2.2131
H -1.6906 4.5937 -0.8475
H 0.5167 2.4248 0.1791
H 0.0051 -1.5559 1.2433
H 2.2664 -0.5586 2.9183
H 0.5047 -3.0985 3.0643
H 1.7559 -2.5966 4.2970
H -0.2017 0.3433 -2.3536
H 1.4259 0.2005 -1.6835
H 0.4550 -1.9817 -2.6025
H 0.9405 -2.1069 -0.9192
H -1.2981 -3.0914 -1.1555
H -1.8967 -1.6173 -1.9434
H -2.2350 0.2843 -0.6596
H -1.8505 0.2216 1.0771

Rotational constants (GHz): 0.880, 0.290, 0.249

### O=C1N[C@H](c2ccc(F)cc2)[C@H]1[C@H]1CO1, C11H10FNO2

25
O=C1N[C@H](c2ccc(F)cc2)[C@H]1[C@H]1CO1 C11H10FNO2
O -1.5234 2.0958 2.6105
C -1.2055 1.5419 1.5934
N -1.9203 0.9377 0.5948
C -0.7712 0.6556 -0.2684
C -0.5427 -0.7826 -0.6273
C -1.0005 -1.8156 0.1881
C -0.7300 -3.1423 -0.1262
C 0.0073 -3.4142 -1.2641
F 0.2738 -4.6933 -1.5730
C 0.4761 -2.4150 -2.0971
C 0.1922 -1.0949 -1.7695
C 0.1229 1.2546 0.8650
C 0.9265 2.4609 0.5144
C 2.1465 2.7954 1.2415
O 2.2101 2.2058 -0.0623
H -2.9120 0.8932 0.4260
H -0.7529 1.2766 -1.1660
H -1.5753 -1.5827 1.0741
H -1.0785 -3.9550 0.4934
H 1.0461 -2.6727 -2.9770
H 0.5542 -0.2989 -2.4071
H 0.7372 0.5043 1.3599
H 0.3817 3.2685 0.0347
H 2.4671 2.1508 2.0496
H 2.4706 3.8259 1.2924

Rotational constants (GHz): 1.117, 0.328, 0.277

### O=C1N[C@H](c2ccc(F)cc2)[C@H]1[C@@H]1CO1, C11H10FNO2

25
O=C1N[C@H](c2ccc(F)cc2)[C@H]1[C@@H]1CO1 C11H10FNO2
O -1.2641 -3.3111 -0.4222
C -0.6753 -2.2793 -0.2390
N 0.1650 -1.8488 0.7513
C 0.5380 -0.5944 0.0902
C 0.3436 0.6593 0.8883
C 1.1410 1.7722 0.6303
C 0.9480 2.9663 1.3164
C -0.0516 3.0209 2.2694
F -0.2418 4.1657 2.9445
C -0.8582 1.9343 2.5577
C -0.6546 0.7518 1.8576
C -0.5354 -0.9439 -0.9931
C -0.0399 -1.0233 -2.4007
C -0.2512 -2.2105 -3.2285
O 1.0209 -1.9554 -2.6136
H 0.6515 -2.3837 1.4526
H 1.5419 -0.6304 -0.3358
H 1.9256 1.7069 -0.1125
H 1.5596 3.8359 1.1289
H -1.6224 2.0212 3.3154
H -1.2697 -0.1113 2.0725
H -1.4265 -0.3213 -0.9158
H 0.1075 -0.0712 -2.8999
H -0.7945 -3.0461 -2.8090
H -0.2577 -2.1039 -4.3049

Rotational constants (GHz): 1.551, 0.294, 0.264

### O=C1N[C@H](c2ccc(F)cc2)[C@@H]1[C@H]1CO1, C11H10FNO2

25
O=C1N[C@H](c2ccc(F)cc2)[C@@H]1[C@H]1CO1 C11H10FNO2
O 3.7083 0.1293 0.5220
C 2.6010 0.4819 0.2154
N 1.7079 1.3505 0.7759
C 0.7022 1.2539 -0.2828
C -0.6816 0.8505 0.1342
C -1.7688 1.2741 -0.6280
C -3.0653 0.8898 -0.3049
C -3.2502 0.0814 0.8008
F -4.4981 -0.2920 1.1275
C -2.1963 -0.3518 1.5853
C -0.9073 0.0364 1.2434
C 1.6340 0.1774 -0.9442
C 1.1418 -1.2335 -1.0116
C 2.0558 -2.3465 -0.7531
O 1.0894 -1.9442 0.2261
H 1.8093 1.9937 1.5438
H 0.6488 2.1587 -0.8909
H -1.6045 1.9165 -1.4837
H -3.9170 1.2115 -0.8850
H -2.3887 -0.9842 2.4388
H -0.0697 -0.3085 1.8319
H 2.0256 0.4922 -1.9114
H 0.2827 -1.4065 -1.6512
H 1.8597 -3.3066 -1.2113
H 3.0810 -2.1240 -0.4873

Rotational constants (GHz): 1.317, 0.362, 0.331

### O=C1N[C@H](c2ccc(F)cc2)[C@@H]1[C@@H]1CO1, C11H10FNO2

25
O=C1N[C@H](c2ccc(F)cc2)[C@@H]1[C@@H]1CO1 C11H10FNO2
O 0.7722 2.8761 2.3563
C 0.9593 1.9923 1.5655
N 1.3929 1.9790 0.2666
C 1.3743 0.5250 0.1090
C 0.4806 -0.0123 -0.9718
C -0.4592 0.7871 -1.6158
C -1.3047 0.2533 -2.5841
C -1.1947 -1.0897 -2.8875
F -2.0050 -1.6129 -3.8215
C -0.2747 -1.9152 -2.2649
C 0.5639 -1.3641 -1.3061
C 0.8414 0.4553 1.5827
C -0.5171 -0.1185 1.8031
C -0.8885 -0.6720 3.1019
O -0.5525 -1.5344 2.0091
H 1.7984 2.7076 -0.2977
H 2.3718 0.0935 0.0195
H -0.5351 1.8348 -1.3607
H -2.0352 0.8612 -3.0964
H -0.2242 -2.9600 -2.5313
H 1.2845 -1.9966 -0.8042
H 1.5551 0.0015 2.2689
H -1.3074 0.2510 1.1592
H -1.9300 -0.6905 3.3925
H -0.1661 -0.6516 3.9078

Rotational constants (GHz): 1.067, 0.381, 0.322